## Geometry (computed, isolated molecules, Å, at the energy minimum)

### CC(=O)[C@@H](N)C(=O)NCC(F)(F)F, C6H9F3N2O2

Rotational constants (GHz): 1.820, 0.366, 0.337

22
CC(=O)[C@@H](N)C(=O)NCC(F)(F)F C6H9F3N2O2
C 0.07 -0.03 1.39
F -2.73 0.56 -2.07
O -0.45 -1.54 -0.43
H 0.39 1.02 -2.92
H 0.03 1.56 -0.47
C 1.40 -2.21 1.90
C -0.38 0.53 -2.32
C -0.20 -0.40 -0.08
C 1.38 -0.72 1.84
H 1.05 1.61 2.02
O 2.32 -0.03 2.15
H -0.41 -0.53 -2.56
H 0.77 -2.53 2.73
F -1.74 2.45 -2.37
H 0.97 -2.64 0.99
H -0.74 -0.50 1.95
H 2.42 -2.55 2.06
H -0.58 1.73 2.21
N -0.11 0.66 -0.92
N 0.15 1.40 1.60
F -1.91 1.05 -4.01
C -1.71 1.14 -2.69

### CC(=O)C[C@@H]1C[C@H]1Oc1ccccc1, C12H14O2

Rotational constants (GHz): 1.026, 0.514, 0.381

28
CC(=O)C[C@@H]1C[C@H]1Oc1ccccc1 C12H14O2
H 0.56 0.64 1.77
C 0.43 1.51 1.14
H -0.35 -4.07 -2.15
C -0.91 2.21 1.23
C 1.69 2.32 0.91
C -0.07 -0.80 -1.27
H -2.48 0.34 2.57
C 1.16 1.45 -0.17
C 1.27 -0.79 -0.88
H 2.59 1.99 1.40
O -2.60 1.60 -0.32
O 1.93 0.31 -0.43
H 2.03 -4.04 -1.46
C -0.64 -1.99 -1.72
H 1.59 3.39 0.79
H 3.06 -1.93 -0.65
H -3.25 -0.37 1.12
C -2.03 1.33 0.72
H 0.70 1.90 -1.04
C 1.44 -3.13 -1.41
H -0.90 3.12 0.63
H -1.52 -0.61 1.43
H -1.11 2.49 2.27
C 2.02 -1.96 -0.95
C -2.35 0.10 1.51
H -1.68 -1.98 -2.02
C 0.10 -3.15 -1.79
H -0.66 0.10 -1.24

### NS(=O)(=O)c1cccc(/C=N\c2cnncn2)c1, C10H9N5O2S

Rotational constants (GHz): 0.549, 0.393, 0.268

27
NS(=O)(=O)c1cccc(/C=N\c2cnncn2)c1 C10H9N5O2S
C -2.41 1.00 -0.63
C 2.42 0.06 -0.60
N 2.23 -2.22 -0.52
S -1.98 -1.70 -0.38
N 2.33 -1.09 -1.24
H -1.49 -2.44 -2.42
C -0.91 2.65 0.29
C 2.34 -2.12 0.80
H 0.05 -0.50 1.12
H 1.22 3.00 1.90
O -1.53 -2.41 0.78
H 2.35 -3.05 1.34
H 2.49 0.95 -1.20
C -1.62 0.00 -0.09
N -1.00 -2.06 -1.63
N 2.40 -1.00 1.52
C -0.09 1.63 0.81
C -2.06 2.33 -0.42
O -3.32 -1.79 -0.86
H -2.68 3.12 -0.82
N 2.27 1.34 1.46
H -0.62 3.68 0.43
C -0.49 0.30 0.66
H -3.30 0.74 -1.20
C 1.19 2.01 1.44
H -0.14 -2.53 -1.38
C 2.36 0.11 0.81

### Cc1ccc(CC(=N)c2ccccc2)cc1, C15H15N

Rotational constants (GHz): 0.829, 0.347, 0.302

31
Cc1ccc(CC(=N)c2ccccc2)cc1 C15H15N
C 1.83 0.95 -0.89
H -2.27 -0.34 -2.74
C -2.11 -3.04 -2.49
H 0.22 2.90 0.28
N 3.18 0.51 1.04
C 1.04 -1.43 -1.11
C -1.34 -0.65 -2.28
H 2.80 0.75 -1.36
C -0.40 0.31 -1.91
C -0.41 0.82 3.47
C -1.24 1.90 3.17
H -2.06 2.15 3.82
H 3.19 0.51 2.06
C 0.05 2.31 1.17
H 1.51 1.94 -1.19
H -0.60 1.35 -2.09
H 1.27 -0.36 2.85
H -2.14 -3.87 -1.79
C 2.05 0.90 0.60
C 0.81 -0.07 -1.33
H -1.85 -3.45 -3.47
C 0.89 1.24 1.48
H -3.11 -2.62 -2.57
H -0.60 0.22 4.35
C -1.10 -2.01 -2.07
C -1.00 2.64 2.02
C 0.65 0.50 2.63
H 0.30 -3.43 -1.30
C 0.10 -2.38 -1.48
H 1.97 -1.74 -0.64
H -1.64 3.48 1.78